## Calculated conformers of Nc1ccc([C@H](Br)Cc2ccco2)cc1 (gas phase, atoms numbered as in the SMILES, hydrogens last, ±0.4 kJ/mol)

conformer: shape | ΔE (kJ/mol)
1: H16-N1-C2-C3 155°; C4-C5-C6-Br7 -124°; C5-C6-C8-C9 -60°; C6-C8-C9-C10 111° | 0.0
2: H16-N1-C2-C3 -156°; C4-C5-C6-Br7 62°; C5-C6-C8-C9 -61°; C6-C8-C9-C10 107° | 0.1
3: H16-N1-C2-C3 -157°; C4-C5-C6-Br7 63°; C5-C6-C8-C9 -175°; C6-C8-C9-C10 -121° | 2.5
4: H16-N1-C2-C3 -156°; C4-C5-C6-Br7 -121°; C5-C6-C8-C9 -61°; C6-C8-C9-C10 -88° | 3.6